**Calculated conformers (gas phase, atoms numbered as in the SMILES, hydrogens last, from a machine-learned potential, ±0.004 eV)**

C[Si](C)(CC(=O)O[C@@H]1C[C@@H]2O[C@@]21S(C)(=O)=O)[C@H]1CCN1

conformer: shape | ΔE (eV)
- 1: C1-Si2-C4-C5 -172°; Si2-C4-C5-O6 81°; C4-C5-O7-C8 176°; C5-O7-C8-C9 172°; O11-C12-S13-C14 -69° | 0.000
- 2: C1-Si2-C4-C5 -166°; Si2-C4-C5-O6 87°; C4-C5-O7-C8 174°; C5-O7-C8-C9 174°; O11-C12-S13-C14 -69° | 0.000
- 3: C1-Si2-C4-C5 -159°; Si2-C4-C5-O6 93°; C4-C5-O7-C8 173°; C5-O7-C8-C9 170°; O11-C12-S13-C14 -68° | 0.033
- 4: C1-Si2-C4-C5 53°; Si2-C4-C5-O6 81°; C4-C5-O7-C8 174°; C5-O7-C8-C9 174°; O11-C12-S13-C14 -71° | 0.061
- 5: C1-Si2-C4-C5 62°; Si2-C4-C5-O6 84°; C4-C5-O7-C8 176°; C5-O7-C8-C9 173°; O11-C12-S13-C14 -70° | 0.061

C[Si](C)(CC(=O)O[C@@H]1C[C@H]2O[C@@]12S(C)(=O)=O)[C@@H]1CCN1

- 1: C1-Si2-C4-C5 -173°; Si2-C4-C5-O6 163°; C4-C5-O7-C8 -172°; C5-O7-C8-C9 -179°; O11-C12-S13-C14 73°; hydrogen bond N20-H···O16 2.29 Å | 0.000
- 2: C1-Si2-C4-C5 -56°; Si2-C4-C5-O6 91°; C4-C5-O7-C8 -178°; C5-O7-C8-C9 179°; O11-C12-S13-C14 71° | 0.065
- 3: C1-Si2-C4-C5 73°; Si2-C4-C5-O6 93°; C4-C5-O7-C8 -177°; C5-O7-C8-C9 179°; O11-C12-S13-C14 70° | 0.110
- 4: C1-Si2-C4-C5 -57°; Si2-C4-C5-O6 85°; C4-C5-O7-C8 -178°; C5-O7-C8-C9 55°; O11-C12-S13-C14 48° | 0.183

C[Si](C)(CC(=O)OCC#N)c1cccc([N+](=O)[O-])c1

- 1: C1-Si2-C4-C5 176°; Si2-C4-C5-O6 74°; C4-C5-O7-C8 180°; C5-O7-C8-C9 -77°; C1-Si2-C11-C12 165° | 0.000
- 2: C1-Si2-C4-C5 -158°; Si2-C4-C5-O6 103°; C4-C5-O7-C8 178°; C5-O7-C8-C9 176°; C1-Si2-C11-C12 11° | 0.058
- 3: C1-Si2-C4-C5 -144°; Si2-C4-C5-O6 108°; C4-C5-O7-C8 172°; C5-O7-C8-C9 -153°; C1-Si2-C11-C12 -144° | 0.061
- 4: C1-Si2-C4-C5 -65°; Si2-C4-C5-O6 81°; C4-C5-O7-C8 173°; C5-O7-C8-C9 -77°; C1-Si2-C11-C12 179° | 0.067